Bond dissociation enthalpy by substituent (calculated, isolated molecules, 298.15 K, from a machine-learned potential, ±0.03 eV)

| substituent | molecule | product | bond dissociation enthalpy (eV) |
| --- | --- | --- | --- |
| mercapto | CC(=O)Nc1cccc(C(=O)CS)c1 | CC(=O)Nc1cccc(C(=O)[CH]S)c1 + [H] | 3.508 |
| cyclopropyl | CC(=O)Nc1cccc(C(=O)CC2CC2)c1 | CC(=O)Nc1cccc(C(=O)[CH]C2CC2)c1 + [H] | 3.806 |
| carboxy | CC(=O)Nc1cccc(C(=O)CC(=O)O)c1 | CC(=O)Nc1cccc(C(=O)[CH]C(=O)O)c1 + [H] | 3.957 |
| tert-butyl | CC(=O)Nc1cccc(C(=O)CC(C)(C)C)c1 | CC(=O)Nc1cccc(C(=O)[CH]C(C)(C)C)c1 + [H] | 3.993 |
| H | CC(=O)Nc1cccc(C(C)=O)c1 | [CH2]C(=O)c1cccc(NC(C)=O)c1 + [H] | 4.189 |